Bonds broken and formed (computed, isolated molecules, 298.15 K, bond dissociation enthalpies in kJ/mol, machine-learned potential, ±2 kJ/mol)

CC(C)CC(Br)CN + hydrogen bromide (Br) → NCC(Br)Br + isobutane (CC(C)C): ΔH 34.1 kJ/mol
  broken: C-C in CC(C)CC(Br)CN 376.7, Br-H in hydrogen bromide (Br) 364.7
  formed: C-Br in NCC(Br)Br 281.5, C-H in isobutane (CC(C)C) 425.8

CC(C)CCCN + hydrogen fluoride (F) → NCF + CCC(C)C: ΔH 13.2 kJ/mol
  broken: C-C in CC(C)CCCN 341.5, F-H in hydrogen fluoride (F) 570.3
  formed: C-F in NCF 475.2, C-H in CCC(C)C 423.4

CC(CN)B(O)O + chlorine (ClCl) → CC(B(O)O)C(N)Cl + hydrogen chloride (Cl): ΔH -134.6 kJ/mol
  broken: C-H in CC(CN)B(O)O 391.8, Cl-Cl in chlorine (ClCl) 242.0
  formed: C-Cl in CC(B(O)O)C(N)Cl 337.3, H-Cl in hydrogen chloride (Cl) 431.1

CC(CN)C(C)(C)C + hydrogen peroxide (OO) → CC(CO)C(C)(C)C + hydroxylamine (NO): ΔH -92.3 kJ/mol
  broken: C-N in CC(CN)C(C)(C)C 353.4, O-O in hydrogen peroxide (OO) 209.5
  formed: C-O in CC(CO)C(C)(C)C 389.3, N-O in hydroxylamine (NO) 265.9

CC(CN)CCC#N + chlorine (ClCl) → chloromethane (CCl) + N#CCCC(Cl)CN: ΔH -97.3 kJ/mol
  broken: C-C in CC(CN)CCC#N 370.4, Cl-Cl in chlorine (ClCl) 242.0
  formed: C-Cl in chloromethane (CCl) 349.7, C-Cl in N#CCCC(Cl)CN 360.0

CC(CN)CCN + hydrogen sulfide (S) → CC(CN)CS + methylamine (CN): ΔH 17.1 kJ/mol
  broken: C-C in CC(CN)CCN 341.2, S-H in hydrogen sulfide (S) 380.5
  formed: C-S in CC(CN)CS 316.8, C-H in methylamine (CN) 387.8